# Computed electron affinities of radicals (gas phase, 298.15 K, ±2 kJ/mol)

radical: anion | electron affinity (kJ/mol)
[O]Cc1cn(B(O)O)c(F)c1Cl: [O-]Cc1cn(B(O)O)c(F)c1Cl | 206.0
[O]Cc1ccccc1Sc1cc[nH]n1: [O-]Cc1ccccc1Sc1cc[nH]n1 | 214.2
[O]Cc1ccns1: [O-]Cc1ccns1 | 240.4
OCc1cccc2cc([S])c3ncsc3c12: OCc1cccc2cc([S-])c3ncsc3c12 | 257.1
[O]Cc1cncc(C(F)F)c1F: [O-]Cc1cncc(C(F)F)c1F | 258.5
[O]Cc1cccc2cc(S)c3ncsc3c12: [O-]Cc1cccc2cc(S)c3ncsc3c12 | 268.8
[O]Cc1cnc(Br)nn1: [O-]Cc1cnc(Br)nn1 | 279.0
OCc1ccccc1SC1=N[N]C=C1: OCc1ccccc1Sc1cc[n-]n1 | 318.3
[O]B(O)n1cc(CO)c(Cl)c1F: [O-]B(O)n1cc(CO)c(Cl)c1F | 396.4